**Enthalpies of isomers, computed (isolated molecules, 298.15 K, from a machine-learned potential, ±0.008 eV)**

C5H6BrClO:

| isomer | enthalpy above the lowest of these (eV) |
| --- | --- |
| O=C(/C=C/CBr)CCl | 0.000 |
| O=C(/C=C\CBr)CCl | 0.066 |

C7H10O4S:

| isomer | enthalpy above the lowest of these (eV) |
| --- | --- |
| CS(=O)(=O)/C=C/[C@H](C=O)[C@H]1CO1 | 0.000 |
| CS(=O)(=O)/C=C/[C@H](C=O)[C@@H]1CO1 | 0.015 |
| CS(=O)(=O)/C=C\[C@H](C=O)[C@H]1CO1 | 0.023 |
| CS(=O)(=O)/C=C\[C@H](C=O)[C@@H]1CO1 | 0.027 |

C6H11FSi:

| isomer | enthalpy above the lowest of these (eV) |
| --- | --- |
| F[C@H]1C=CCC[C@H]1[SiH3] | 0.000 |
| F[C@H]1C=CCC[C@@H]1[SiH3] | 0.034 |